Isomers (calculated, gas phase, 298.15 K)

C13H17N3O (±0.3 kcal/mol)

isomer: enthalpy above the lowest of these (kcal/mol)
CC(=O)[C@@H]1CC[C@@H](C[C@@H]2Cc3ncnnc32)C1: 0.7
CC(=O)[C@@H]1CC[C@H](C[C@H]2Cc3ncnnc32)C1: 0.0
CC(=O)[C@@H]1CC[C@@H](C[C@H]2Cc3ncnnc32)C1: 0.4
CC(=O)[C@@H]1CC[C@H](C[C@@H]2Cc3ncnnc32)C1: 0.1

C7H11NO5 (±0.6 kcal/mol)

COC(=O)CC(=O)C[C@@H](O)C(N)=O: 16.1
CC(=O)N[C@@H](COC(C)=O)C(=O)O: 0.0
COC(=O)[C@@H](CCC=O)C[N+](=O)[O-]: 93.9
CC(=O)OCNC(=O)COC(C)=O: 7.7
COC(=O)COC(=O)NCC(C)=O: 19.5
NC(=O)CC(=O)OC(=O)CCCO: 11.5

C14H20 (±0.2 kcal/mol)

CCc1cccc(/C=C\CC(C)C)c1: 1.7
CCc1cccc(/C=C/CC(C)C)c1: 0.0

C12H13FO3 (±0.3 kcal/mol)

O=C1OC[C@@H](CCO)[C@@H]1c1ccc(F)cc1: 0.0
O=C1OC[C@@H](CCO)[C@H]1c1ccc(F)cc1: 1.8